# Bonds broken and formed (computed, isolated molecules, 298.15 K, bond dissociation enthalpies in kcal/mol, ±0.6 kcal/mol)

CC(C)C(CO)Cc1cccs1 + BrBr → OCC(Br)Cc1cccs1 + CC(C)Br: ΔH -11.5 kcal/mol
  broken: C-C in CC(C)C(CO)Cc1cccs1 86.3, Br-Br in BrBr 46.0
  formed: C-Br in OCC(Br)Cc1cccs1 72.6, C-Br in CC(C)Br 71.2